# Conformers, computed (isolated molecules, atoms numbered as in the SMILES, hydrogens last, machine-learned potential, ±0.4 kJ/mol)

## O=P(O)(O)OC[C@H](O)Oc1ccccc1

{"conformer": "1", "shape": "O1-P2-O3-H16 80°; O1-P2-O4-H17 -19°; O1-P2-O5-C6 -25°; P2-O5-C6-C7 -50°; O5-C6-C7-O8 88°; hydrogen bond O8-H···O1 1.79 Å", "relative_energy_kj_per_mol": 0.00}
{"conformer": "2", "shape": "O1-P2-O3-H16 21°; O1-P2-O4-H17 -61°; O1-P2-O5-C6 21°; P2-O5-C6-C7 76°; O5-C6-C7-O8 -54°; hydrogen bond O4-H···O8 2.14 Å; hydrogen bond O8-H···O1 2.19 Å", "relative_energy_kj_per_mol": 0.29}
{"conformer": "3", "shape": "O1-P2-O3-H16 77°; O1-P2-O4-H17 163°; O1-P2-O5-C6 -24°; P2-O5-C6-C7 -51°; O5-C6-C7-O8 88°; hydrogen bond O8-H···O1 1.79 Å", "relative_energy_kj_per_mol": 2.48}
{"conformer": "4", "shape": "O1-P2-O3-H16 17°; O1-P2-O4-H17 -72°; O1-P2-O5-C6 37°; P2-O5-C6-C7 95°; O5-C6-C7-O8 52°", "relative_energy_kj_per_mol": 3.94}
{"conformer": "5", "shape": "O1-P2-O3-H16 -29°; O1-P2-O4-H17 -30°; O1-P2-O5-C6 -45°; P2-O5-C6-C7 164°; O5-C6-C7-O8 53°", "relative_energy_kj_per_mol": 17.36}

## C=CCCC(=O)O/N=C\C(C)(C)C

{"conformer": "1", "shape": "C1-C2-C3-C4 -114°; C2-C3-C4-C5 -69°; C3-C4-C5-O6 -5°; C4-C5-O7-N8 1°; C5-O7-N8-C9 -178°", "relative_energy_kj_per_mol": 0.00}
{"conformer": "2", "shape": "C1-C2-C3-C4 115°; C2-C3-C4-C5 67°; C3-C4-C5-O6 16°; C4-C5-O7-N8 -176°; C5-O7-N8-C9 -174°", "relative_energy_kj_per_mol": 2.78}
{"conformer": "3", "shape": "C1-C2-C3-C4 -115°; C2-C3-C4-C5 -179°; C3-C4-C5-O6 -99°; C4-C5-O7-N8 4°; C5-O7-N8-C9 179°", "relative_energy_kj_per_mol": 3.67}
{"conformer": "4", "shape": "C1-C2-C3-C4 118°; C2-C3-C4-C5 177°; C3-C4-C5-O6 -99°; C4-C5-O7-N8 3°; C5-O7-N8-C9 179°", "relative_energy_kj_per_mol": 3.81}

## N#C[C@H]1CCCC[C@H](NO)[C@H](O)C1

{"conformer": "1", "shape": "C7-C8-N9-O10 -179°; C8-N9-O10-H25 -125°; C8-C11-O12-H27 158°", "relative_energy_kj_per_mol": 0.00}
{"conformer": "2", "shape": "C7-C8-N9-O10 67°; C8-N9-O10-H25 -128°; C8-C11-O12-H27 41°", "relative_energy_kj_per_mol": 0.05}
{"conformer": "3", "shape": "C7-C8-N9-O10 63°; C8-N9-O10-H25 122°; C8-C11-O12-H27 79°", "relative_energy_kj_per_mol": 3.21}
{"conformer": "4", "shape": "C7-C8-N9-O10 157°; C8-N9-O10-H25 127°; C8-C11-O12-H27 41°", "relative_energy_kj_per_mol": 3.32}

## N#C[C@H]1CCCC[C@H](NO)[C@@H](O)C1

{"conformer": "1", "shape": "C7-C8-N9-O10 -60°; C8-N9-O10-H25 -129°; C8-C11-O12-H27 -41°", "relative_energy_kj_per_mol": 0.00}
{"conformer": "2", "shape": "C7-C8-N9-O10 178°; C8-N9-O10-H25 -121°; C8-C11-O12-H27 -48°; hydrogen bond O12-H···O10 1.94 Å", "relative_energy_kj_per_mol": 0.29}
{"conformer": "3", "shape": "C7-C8-N9-O10 -78°; C8-N9-O10-H25 128°; C8-C11-O12-H27 -71°; hydrogen bond O12-H···O10 2.14 Å", "relative_energy_kj_per_mol": 4.54}
{"conformer": "4", "shape": "C7-C8-N9-O10 -49°; C8-N9-O10-H25 -128°; C8-C11-O12-H27 -39°", "relative_energy_kj_per_mol": 5.26}
{"conformer": "5", "shape": "C7-C8-N9-O10 -77°; C8-N9-O10-H25 131°; C8-C11-O12-H27 -74°; hydrogen bond O12-H···O10 2.17 Å", "relative_energy_kj_per_mol": 6.66}

## N#C[C@H]1CCCC[C@@H](NO)[C@H](O)C1

{"conformer": "1", "shape": "C7-C8-N9-O10 59°; C8-N9-O10-H25 126°; C8-C11-O12-H27 43°", "relative_energy_kj_per_mol": 0.00}
{"conformer": "2", "shape": "C7-C8-N9-O10 -62°; C8-N9-O10-H25 -122°; C8-C11-O12-H27 38°", "relative_energy_kj_per_mol": 3.13}
{"conformer": "3", "shape": "C7-C8-N9-O10 -58°; C8-N9-O10-H25 -126°; C8-C11-O12-H27 43°", "relative_energy_kj_per_mol": 4.10}
{"conformer": "4", "shape": "C7-C8-N9-O10 -75°; C8-N9-O10-H25 130°; C8-C11-O12-H27 175°", "relative_energy_kj_per_mol": 4.88}
{"conformer": "5", "shape": "C7-C8-N9-O10 -74°; C8-N9-O10-H25 127°; C8-C11-O12-H27 161°", "relative_energy_kj_per_mol": 6.19}

## N#C[C@H]1CCCC[C@@H](NO)[C@@H](O)C1

{"conformer": "1", "shape": "C7-C8-N9-O10 -159°; C8-N9-O10-H25 -126°; C8-C11-O12-H27 -35°", "relative_energy_kj_per_mol": 0.00}
{"conformer": "2", "shape": "C7-C8-N9-O10 -66°; C8-N9-O10-H25 -123°; C8-C11-O12-H27 35°", "relative_energy_kj_per_mol": 0.03}
{"conformer": "3", "shape": "C7-C8-N9-O10 80°; C8-N9-O10-H25 -130°; C8-C11-O12-H27 76°; hydrogen bond O12-H···O10 2.22 Å", "relative_energy_kj_per_mol": 0.52}
{"conformer": "4", "shape": "C7-C8-N9-O10 65°; C8-N9-O10-H25 -127°; C8-C11-O12-H27 -176°", "relative_energy_kj_per_mol": 5.56}